## Enthalpies of isomers (calculated, isolated molecules, 298.15 K)

### C7H15NO2SSi (±0.01 eV)

isomer	ΔH relative to the lowest isomer listed (eV)
C[S@](=O)[C@H]1C(=O)N[C@@H]1[Si](C)(C)C	0.033
C[S@](=O)[C@@H]1C(=O)N[C@@H]1[Si](C)(C)C	0.034
C[S@](=O)[C@@H]1C(=O)N[C@H]1[Si](C)(C)C	0.000
C[S@](=O)[C@H]1C(=O)N[C@H]1[Si](C)(C)C	0.094

### C14H26N3OPS (±0.013 eV)

isomer	ΔH relative to the lowest isomer listed (eV)
CP(C)[C@]1(CN)SCCC[C@@H]1COc1ccn(CN)c1	0.000
CP(C)[C@]1(CN)SCCC[C@H]1COc1ccn(CN)c1	0.028

### C10H13BrN2O (±0.03 eV)

isomer	ΔH relative to the lowest isomer listed (eV)
CN(C)c1cccc(NC(=O)CBr)c1	0.738
CN(C)[C@H](Br)NC(=O)c1ccccc1	0.556
O=C(NCBr)NCCc1ccccc1	0.000
N[C@H](Cc1ccccc1)C(=O)NCBr	0.202
CN(C)CC(=O)Nc1cccc(Br)c1	0.762
CN(Cc1ccc(N)cc1)C(=O)CBr	0.547

### C5H8O4 (±0.018 eV)

isomer	ΔH relative to the lowest isomer listed (eV)
O=C(O)CCC(=O)CO	0.000
COOCC(=O)CC=O	4.037
CC(=O)OCC(=O)CO	0.518
C=CCOC(=O)COO	3.772
COCC(=O)OC(C)=O	0.706

### C9H16N2O2S (±0.01 eV)

isomer	ΔH relative to the lowest isomer listed (eV)
COC(=O)N1CC[C@H]2CSCNC[C@H]21	0.000
COC(=O)N1CC[C@H]2CSCNC[C@@H]21	0.084

### C7H12O3S (±0.009 eV)

isomer	ΔH relative to the lowest isomer listed (eV)
CS[C@H]1C[C@@H](OC(C)=O)CO1	0.018
CS[C@H]1C[C@H](OC(C)=O)CO1	0.000

### C10H19BrFNO2 (±0.011 eV)

isomer	ΔH relative to the lowest isomer listed (eV)
N[C@H]1CC[C@](F)(Br)[C@H](C[C@H](O)CCO)C1	0.000
N[C@H]1CC[C@](F)(Br)[C@@H](C[C@@H](O)CCO)C1	0.060
N[C@H]1CC[C@@](F)(Br)[C@H](C[C@@H](O)CCO)C1	0.026
N[C@H]1CC[C@](F)(Br)[C@H](C[C@@H](O)CCO)C1	0.045

### C6H7N5O3 (±0.03 eV)

isomer	ΔH relative to the lowest isomer listed (eV)
O=C(OC1(/C=N/O)CC1)n1ncnn1	2.236
COc1nnnc(/C=N/O)c1/C=N/O	3.639
C#Cn1c(NCO)nnc1NC(=O)O	0.000
CN(C[N+](=O)[O-])c1nncnc1C=O	2.733